Geometry, calculated (isolated molecules, Å, at the energy minimum)

47
C16H24N4O2S
C 3.1673 -1.6235 -0.5237
H -1.4068 0.2749 3.6589
H -2.2002 1.9652 1.5818
H -3.7150 -0.1031 -2.9083
H -0.6532 1.8358 3.3878
N -0.0909 4.3611 -2.0117
H -3.2275 1.8033 -4.0641
C 2.6084 -0.8537 0.5307
C -1.6389 1.0340 1.6271
H -1.9884 -0.2477 -3.2295
H 4.8161 -3.1226 -0.4144
H -1.4180 -2.5311 -2.1400
N -2.8059 1.7433 -3.1483
H -1.0716 -1.6488 1.2902
C -1.4602 -2.4140 -1.0581
O 1.6344 0.0858 0.3446
C 0.4826 0.1906 2.5413
C -2.4798 0.2711 -1.2049
N -0.2033 -1.8579 -0.6087
H 1.3190 0.8664 2.7079
H 3.1442 -0.8325 2.7032
O 0.0924 2.2733 0.7107
H 0.5711 -2.4336 -0.9056
C 0.3793 3.6433 -1.2362
S -2.8668 -1.3926 -0.5816
C 3.2607 -1.1875 1.6968
H 1.4367 1.8820 -0.8350
N 4.1917 -2.1425 1.3705
H 1.8057 3.2298 0.2306
H -1.2478 1.9335 -1.2329
C 0.3890 -0.1026 1.0341
C -1.1123 0.9023 -0.9059
H -2.3320 0.2073 1.4851
H 0.6676 -0.7239 3.1055
H -1.7172 -3.3897 -0.6215
C 4.1493 -2.4081 0.0330
C -2.7465 0.3520 -2.7084
H -3.2490 0.8686 -0.7085
C -0.1028 -1.5313 0.8044
C 0.9984 2.7040 -0.2773
H 2.8890 -1.5746 -1.5619
H 4.8153 -2.5764 2.0229
C -0.5846 1.0012 0.5298
H -1.8882 2.1619 -3.2208
C -0.8486 0.8667 2.9355
H 0.5951 -2.1996 1.3156
H -0.3577 0.4397 -1.5410

Structure: N#CCO[C@]12CCC[C@@]1(Oc1cc[nH]c1)CNCS[C@H](CN)C2

50
C15H26N4O4S
H 3.4666 -2.2555 -1.6495
H -3.3786 1.5342 -2.6566
H -2.2815 -0.7298 -2.5993
H -5.2988 1.6445 -0.1475
H 4.0684 0.5264 1.7892
H 0.8244 0.5414 -1.7524
H 0.2764 -1.6728 -0.0198
C -1.9191 0.0959 -1.9869
C 1.1043 -0.5091 -1.6584
C 3.3434 0.5881 -0.9529
O 0.8326 -0.3441 2.7102
C 3.0036 -1.9472 -0.7104
C 3.1660 -0.0549 1.5856
H 2.5557 -2.1071 1.8278
H 4.4033 0.3786 -0.8834
N 2.7919 -0.2090 4.2412
C -3.0530 1.0704 -1.7185
C 2.5106 0.3861 0.2886
H -2.8656 0.9380 1.0497
O -2.1929 -1.4049 -0.0993
H 2.2448 -0.9459 4.6629
O -4.1497 0.2831 -1.2212
H -1.1510 0.6283 -2.5481
C 2.3916 -0.5685 -0.8702
C -6.4517 0.0840 -0.9135
S 2.0502 0.3901 2.8992
H -1.8303 2.7294 -1.1938
H -5.5200 1.6699 -1.9061
N -0.9460 0.6257 0.1752
C -1.3001 -0.4700 -0.7061
H -3.4360 2.8146 -0.4855
C -0.0423 -1.2844 -0.9906
H -0.3419 -2.1467 -1.5852
H 1.2818 -0.8847 -2.6697
C -5.3318 1.0214 -1.0445
N 3.9909 -2.0658 0.3541
O 2.0322 1.8145 3.0146
C 3.4773 -1.5608 1.6142
H 4.1875 -1.7752 2.4096
H 1.6849 1.0776 0.3960
N -7.3530 -0.6301 -0.8050
H 2.2096 -2.6654 -0.4921
H -1.7004 2.2483 1.2225
C -2.6158 2.1354 -0.7224
H 4.8508 -1.5950 0.1038
H -3.0911 -1.0755 -0.2045
C -2.0651 1.4866 0.5353
H 3.0086 0.5332 4.8909
H 3.0882 1.4207 -1.5923
H -0.5298 0.2361 1.0152

Structure: N#CCO[C@H]1CCN[C@](O)(CC[C@]23CNC[C@H](S(N)(=O)=O)[C@H]2C3)C1

19
C6H9FN2O
C -0.6656 1.9681 1.0797
H -0.8026 2.9928 0.7436
C 1.1717 -0.4723 0.2323
C -1.7982 1.6008 1.9535
H 0.2545 1.9093 1.6597
H 0.5557 -2.5196 -1.3753
O -0.6196 1.1679 -0.0766
C -0.3417 -0.2037 0.1666
H 1.3687 -1.3475 0.8549
H 2.4927 -1.2661 -1.3306
N 0.4333 -1.5697 -1.6994
C -0.7729 -0.9920 -1.0843
N -2.6766 1.2875 2.6366
H -1.2324 -0.2809 -1.7698
H -0.8608 -0.5282 1.0707
H -1.4984 -1.7697 -0.8620
F 1.8740 0.5884 0.7764
H 1.5765 0.1892 -1.7617
C 1.5417 -0.7543 -1.2142

Structure: N#CCO[C@H]1CNC[C@H]1F